Electron affinities of radicals (calculated, isolated molecules, 298.15 K, from a machine-learned potential, ±0.03 eV)

| radical | anion | electron affinity (eV) |
| --- | --- | --- |
| COC(=O)CN(C)C(=O)[CH]O | COC(=O)CN(C)C(=O)[CH-]O | 1.204 |
| CO[CH]C(=O)N(C)CC(C)(C)C | CO[CH-]C(=O)N(C)CC(C)(C)C | 1.311 |
| [CH2]C(=O)NCC(=O)N(C)CC(=O)OC | [CH2-]C(=O)NCC(=O)N(C)CC(=O)OC | 1.611 |
| COC(=O)CN(C)C(=O)[CH]NC(C)=O | COC(=O)CN(C)C(=O)[CH-]NC(C)=O | 1.658 |
| COC(=O)CN(C)C(=O)[CH]c1ccccc1 | COC(=O)CN(C)C(=O)[CH-]c1ccccc1 | 1.975 |
| COC(=O)[CH]N(C)C(=O)Cc1ccccc1 | COC(=O)[CH-]N(C)C(=O)Cc1ccccc1 | 1.992 |
| COC(=O)[CH]N(C)C(=O)CNC(C)=O | COC(=O)[CH-]N(C)C(=O)CNC(C)=O | 2.316 |
| COC(=O)[CH]N(C)C(=O)CO | COC(=O)[CH-]N(C)C(=O)CO | 2.326 |
| COC(=O)[CH]N(C)C(=O)C[N+](=O)[O-] | COC(=O)[CH-]N(C)C(=O)C[N+](=O)[O-] | 2.536 |
| COC(=O)CN(C)C(=O)C[N]C(C)=O | COC(=O)CN(C)C(=O)C[N-]C(C)=O | 3.095 |